Computed conformers (gas phase, atoms numbered as in the SMILES, hydrogens last, machine-learned potential, ±0.1 kcal/mol)

C[C@H]1CC(=O)N(F)C1:

conformer,shape,relative energy (kcal/mol)
1,differs in other angles,0.00
2,differs in other angles,0.58

O=C(O)[C@H](Nc1cccs1)B(O)O:

conformer,shape,relative energy (kcal/mol)
1,O1-C2-O3-H14 0°; O1-C2-C4-N5 13°; C2-C4-N5-C6 79°; C4-N5-C6-C7 -104°; C2-C4-B11-O12 141°,0.00
2,O1-C2-O3-H14 -2°; O1-C2-C4-N5 158°; C2-C4-N5-C6 -64°; C4-N5-C6-C7 -8°; C2-C4-B11-O12 162°; hydrogen bond O13-H···O1 1.94 Å,0.02
3,O1-C2-O3-H14 1°; O1-C2-C4-N5 37°; C2-C4-N5-C6 59°; C4-N5-C6-C7 16°; C2-C4-B11-O12 106°,5.41
4,O1-C2-O3-H14 -3°; O1-C2-C4-N5 -178°; C2-C4-N5-C6 -67°; C4-N5-C6-C7 169°; C2-C4-B11-O12 -17°,5.67

C(=N/c1cnn[nH]1)/C1CCCC1:

conformer,shape,relative energy (kcal/mol)
1,C1-N2-C3-C4 -32°; N2-C1-C8-C9 101°,0.00
2,C1-N2-C3-C4 -33°; N2-C1-C8-C9 102°,0.05
3,C1-N2-C3-C4 -32°; N2-C1-C8-C9 97°,0.10
4,C1-N2-C3-C4 -32°; N2-C1-C8-C9 101°,0.12
5,C1-N2-C3-C4 -35°; N2-C1-C8-C9 101°,0.12

O=C(O)[C@H](Cl)CC[C@H]1CO1:

conformer,shape,relative energy (kcal/mol)
1,O1-C2-O3-H11 1°; O1-C2-C4-Cl5 97°; C2-C4-C6-C7 -80°; C4-C6-C7-C8 60°; C6-C7-C8-C9 -147°,0.00
2,O1-C2-O3-H11 -2°; O1-C2-C4-Cl5 104°; C2-C4-C6-C7 -175°; C4-C6-C7-C8 69°; C6-C7-C8-C9 -144°,0.33
3,O1-C2-O3-H11 2°; O1-C2-C4-Cl5 -116°; C2-C4-C6-C7 -59°; C4-C6-C7-C8 -64°; C6-C7-C8-C9 99°,0.95
4,O1-C2-O3-H11 2°; O1-C2-C4-Cl5 -115°; C2-C4-C6-C7 -173°; C4-C6-C7-C8 179°; C6-C7-C8-C9 -141°,1.01
5,O1-C2-O3-H11 -3°; O1-C2-C4-Cl5 96°; C2-C4-C6-C7 -68°; C4-C6-C7-C8 178°; C6-C7-C8-C9 92°,1.21

C=C[C@H](NC(C)=O)OC(=O)COC(F)(F)F:

conformer,shape,relative energy (kcal/mol)
1,C1-C2-C3-N4 119°; C2-C3-N4-C5 167°; C3-N4-C5-C6 172°; C2-C3-O8-C9 -104°; C3-O8-C9-O10 10°,0.00
2,C1-C2-C3-N4 117°; C2-C3-N4-C5 166°; C3-N4-C5-C6 167°; C2-C3-O8-C9 -106°; C3-O8-C9-O10 10°,0.26
3,C1-C2-C3-N4 116°; C2-C3-N4-C5 160°; C3-N4-C5-C6 173°; C2-C3-O8-C9 -92°; C3-O8-C9-O10 6°,0.88
4,C1-C2-C3-N4 116°; C2-C3-N4-C5 161°; C3-N4-C5-C6 173°; C2-C3-O8-C9 -94°; C3-O8-C9-O10 7°,0.88
5,C1-C2-C3-N4 -132°; C2-C3-N4-C5 162°; C3-N4-C5-C6 178°; C2-C3-O8-C9 -90°; C3-O8-C9-O10 5°,1.01

C#Cc1cccc(CN)c1:

conformer,shape,relative energy (kcal/mol)
1,C6-C7-C8-N9 -41°; C7-C8-N9-H17 -67°,0.00
2,C6-C7-C8-N9 -89°; C7-C8-N9-H17 57°,0.13